# Deprotonation enthalpies of O=Cc1cccc(OCS)c1 (calculated, isolated molecules, 298.15 K, machine-learned potential, ±0.5 kcal/mol)

ion formed: atom, deprotonation enthalpy (kcal/mol)
O=Cc1cccc(OC[S-])c1: S, 337.0